Computed conformers (isolated molecules, atoms numbered as in the SMILES, hydrogens last, ±0.004 eV):

COC(=O)c1ncnc(F)c1Cc1cccnc1:

conformer: shape, ΔE (eV)
1: C1-O2-C3-O4 -1°; O2-C3-C5-N6 57°; C9-C11-C12-C13 -114°; C11-C12-C13-C14 63°, 0.000
2: C1-O2-C3-O4 -1°; O2-C3-C5-N6 52°; C9-C11-C12-C13 -110°; C11-C12-C13-C14 64°, 0.002
3: C1-O2-C3-O4 0°; O2-C3-C5-N6 -46°; C9-C11-C12-C13 109°; C11-C12-C13-C14 116°, 0.027

COC(=O)c1ncnc2c1CC[C@@H]2C(N)=O:

1: C1-O2-C3-O4 0°; O2-C3-C5-N6 -12°; C12-C13-C14-N15 -165°; C13-C14-N15-H26 20°; hydrogen bond N15-H···N8 2.09 Å, 0.000
2: C1-O2-C3-O4 0°; O2-C3-C5-N6 8°; C12-C13-C14-N15 -174°; C13-C14-N15-H26 16°; hydrogen bond N15-H···N8 2.28 Å, 0.003
3: C1-O2-C3-O4 0°; O2-C3-C5-N6 5°; C12-C13-C14-N15 -175°; C13-C14-N15-H26 16°; hydrogen bond N15-H···N8 2.29 Å, 0.004
4: C1-O2-C3-O4 0°; O2-C3-C5-N6 159°; C12-C13-C14-N15 -165°; C13-C14-N15-H26 20°; hydrogen bond N15-H···N8 2.09 Å, 0.067

COC(=O)c1ncnc2ccncc12:

1: C1-O2-C3-O4 1°; O2-C3-C5-N6 36°, 0.000
2: C1-O2-C3-O4 -1°; O2-C3-C5-N6 -126°, 0.057
3: C1-O2-C3-O4 -173°; O2-C3-C5-N6 56°, 0.264

COC(=O)c1ncnc2oncc12:

1: C1-O2-C3-O4 0°; O2-C3-C5-N6 0°, 0.000
2: C1-O2-C3-O4 0°; O2-C3-C5-N6 -180°, 0.068

COC(=O)c1ncncc1C=O:

1: C1-O2-C3-O4 1°; O2-C3-C5-N6 30°; C9-C10-C11-O12 16°, 0.000
2: C1-O2-C3-O4 -5°; O2-C3-C5-N6 94°; C9-C10-C11-O12 -178°, 0.053
3: C1-O2-C3-O4 -173°; O2-C3-C5-N6 53°; C9-C10-C11-O12 4°, 0.276

COC(=O)c1ncncc1NN:

1: C1-O2-C3-O4 0°; O2-C3-C5-N6 -5°; C9-C10-N11-N12 -17°; C10-N11-N12-H19 -104°; hydrogen bond N11-H···O4 1.92 Å, 0.000
2: C1-O2-C3-O4 0°; O2-C3-C5-N6 5°; C9-C10-N11-N12 15°; C10-N11-N12-H19 46°; hydrogen bond N11-H···O4 1.95 Å, 0.035
3: C1-O2-C3-O4 0°; O2-C3-C5-N6 -158°; C9-C10-N11-N12 19°; C10-N11-N12-H19 -142°, 0.198
4: C1-O2-C3-O4 -164°; O2-C3-C5-N6 32°; C9-C10-N11-N12 16°; C10-N11-N12-H19 -142°; hydrogen bond N11-H···O4 1.97 Å, 0.296